Molecules relaxed and distorted: computed positions (pm); atoms in the order of the SMILES, hydrogens last

**C=C(CO/C=C\OC(C)=O)OC(F)(F)F**

58 zJ higher:
atom x y z
C1 126.9 68.0 120.1
C2 171.0 -56.7 112.1
C3 97.5 -172.2 50.5
O4 -22.6 -132.4 -11.2
C5 -6.5 -78.4 -135.2
C6 -99.9 -2.8 -192.1
O7 -206.1 19.2 -116.3
C8 -306.1 105.5 -186.8
C9 -426.6 125.5 -100.3
O10 -289.6 149.9 -297.0
O11 292.2 -106.1 159.3
C12 377.7 -25.0 224.9
F13 324.7 26.2 335.6
F14 482.5 -97.8 258.7
F15 419.6 76.4 149.8
H16 29.7 89.1 78.8
H17 183.0 147.8 165.6
H18 71.0 -243.8 128.0
H19 163.6 -222.5 -20.8
H20 84.6 -102.0 -188.6
H21 -91.1 36.4 -291.9
H22 -495.2 193.5 -149.5
H23 -396.6 164.9 -3.6
H24 -474.9 29.5 -83.3

Relaxed:
atom x y z
C1 126.9 68.0 120.1
C2 171.0 -56.7 112.1
C3 97.5 -172.2 50.5
O4 -22.6 -132.4 -11.2
C5 -6.5 -78.4 -135.2
C6 -99.9 -2.8 -192.1
O7 -215.2 27.1 -122.7
C8 -306.1 105.5 -186.8
C9 -426.6 125.5 -100.3
O10 -289.6 149.9 -297.0
O11 292.2 -106.1 159.3
C12 377.7 -25.0 224.9
F13 324.7 26.2 335.6
F14 482.5 -97.8 258.7
F15 419.6 76.4 149.8
H16 29.7 89.1 78.8
H17 183.0 147.8 165.6
H18 71.0 -243.8 128.0
H19 163.6 -222.5 -20.8
H20 84.6 -102.0 -188.6
H21 -91.1 36.4 -291.9
H22 -495.2 193.5 -149.5
H23 -396.6 164.9 -3.6
H24 -474.9 29.5 -83.3

**C=C[C@@H](OC(=O)CCCO)C1CC1**

96 zJ higher:
atom x y z
C1 -144.5 -179.4 284.8
C2 -206.3 -94.9 204.0
C3 -145.7 -24.9 91.0
O4 -9.9 -61.0 80.8
C5 82.1 30.9 49.2
O6 60.5 144.0 34.7
C7 223.0 -26.9 36.3
C8 324.4 63.8 -21.8
C9 321.8 75.9 -172.3
O10 185.0 96.4 -218.4
C11 -214.5 -52.4 -44.7
C12 -204.9 47.4 -153.5
C13 -329.0 30.7 -80.0
H14 -197.2 -234.9 360.0
H15 -40.1 -203.9 273.4
H16 -311.4 -75.3 219.5
H17 -140.9 85.5 108.9
H18 248.7 -59.5 142.9
H19 214.5 -120.4 -16.9
H20 309.6 164.3 23.4
H21 426.3 31.3 3.4
H22 385.8 150.0 -209.7
H23 345.9 -22.0 -218.2
H24 143.7 163.8 -163.4
H25 -216.0 -157.9 -64.0
H26 -143.4 130.3 -136.8
H27 -195.4 6.3 -254.1
H28 -417.7 -15.3 -128.3
H29 -356.6 113.9 -12.8

Relaxed:
atom x y z
C1 -145.2 -182.0 284.2
C2 -206.6 -95.9 203.5
C3 -143.7 -23.2 88.9
O4 -5.6 -64.0 79.3
C5 84.1 30.0 47.4
O6 57.6 147.0 31.9
C7 222.2 -29.6 38.4
C8 324.7 65.2 -22.0
C9 316.9 72.5 -173.6
O10 186.4 98.9 -221.8
C11 -213.1 -52.5 -40.9
C12 -201.3 45.0 -154.3
C13 -331.0 32.1 -79.5
H14 -199.0 -230.7 364.1
H15 -40.6 -205.5 271.9
H16 -311.9 -74.1 216.9
H17 -146.0 84.5 107.0
H18 250.2 -57.2 140.2
H19 215.1 -122.6 -18.1
H20 311.0 164.6 20.7
H21 425.2 32.1 5.1
H22 387.6 147.8 -210.0
H23 345.6 -23.4 -216.9
H24 145.7 163.6 -163.4
H25 -217.6 -157.6 -66.1
H26 -142.2 133.6 -136.9
H27 -195.9 4.9 -254.3
H28 -414.1 -16.4 -128.4
H29 -358.3 112.9 -13.1